Calculated reaction energies (isolated molecules, 298.15 K, ±0.5 kcal/mol):

reaction,type,heat of reaction (kcal/mol),ΔG (kcal/mol)
SCCCC1CC1 + ClCl (chlorine) = SCCC(Cl)C1CC1 + Cl (hydrogen chloride),chlorination of a saturated carbon,-31.8,-31.6
CC(O)CC(=O)O + C (methane) = CCC(C)O + O=CO (formic acid),exchange of groups with methane,12.0,9.7
O=CCC(O)CCl + [H][H] (hydrogen) = OCCC(O)CCl,hydrogenation of the C=O bond,-17.8,-9.0
C=CCC(C)NC(C)=O + O (water) = CC(=O)NC(C)CCCO,addition of water to the C=C bond,-11.5,1.2